## Calculated reaction energies (isolated molecules, 298.15 K, machine-learned potential, ±0.03 eV)

reaction	reaction enthalpy (eV)	ΔG (eV)
C=CCNC(=O)OCN(C)C + water, O -> CN(C)COC(=O)NCCCO	-0.384	0.084
C=CCNC(=O)OCN(C)C + water, O -> C=CCNC(=O)O + CN(C)CO	0.192	0.102
C=CCNC(=O)OCN(C)C + hydrogen bromide, Br -> CC(Br)CNC(=O)OCN(C)C	-0.913	-0.427
C=CCNC(=O)OCN(C)C + water, O -> CC(O)CNC(=O)OCN(C)C	-0.602	-0.108